**Tree of single atoms of H and O, H8O4, computed**

Start (Å):
H 0.07 0.04 0.02
H 0.07 0.89 0.09
H 0.04 1.67 -0.12
H 0.08 2.53 0.07
H 0.03 3.32 -0.01
H 0.12 4.15 -0.00
O -1.79 1.78 0.05
O -0.91 1.45 -0.06
O 0.91 1.45 -0.05
O 1.80 1.78 -0.09
H -1.16 3.18 0.02
H 1.13 3.20 0.11

Relaxed: H2O2, HO2, 2 H2 (hydrogen) and H
Energy released: 37.7 eV, ±2%

Relaxed positions (Å):
H (-0.36, -1.83, 0.21); H (0.35, -1.89, 0.43); H (0.44, 0.47, -0.28); H (-0.06, 4.85, 0.31); H (-0.61, 4.59, 0.73); H (0.23, 8.52, 0.59); O (-1.50, 2.10, -0.85); O (-1.45, 0.81, -0.54); O (1.37, 0.77, -0.26); O (1.15, 2.21, -0.26); H (-0.57, 2.40, -0.71); H (1.39, 2.43, 0.65)